Proton affinities, calculated (isolated molecules, 298.15 K, machine-learned potential, ±0.6 kcal/mol):

CC(=O)c1cccc(C(=O)OCC=O)c1:

ion formed,atom,proton affinity (kcal/mol)
CC(=[OH+])c1cccc(C(=O)OCC=O)c1,O,203.3
CC(=O)c1cccc(C(=[OH+])OCC=O)c1,O,201.7
CC(=O)c1cccc(C(=O)[OH+]CC=O)c1,O,185.5

CC(=O)c1cccc(C(=O)OCCl)c1:

ion formed,atom,proton affinity (kcal/mol)
CC(=[OH+])c1cccc(C(=O)OCCl)c1,O,201.6
CC(=O)c1cccc(C(=[OH+])OCCl)c1,O,196.0

CC(=O)c1cccc(C(=O)OCF)c1:

ion formed,atom,proton affinity (kcal/mol)
CC(=[OH+])c1cccc(C(=O)OCF)c1,O,201.5
CC(=O)c1cccc(C(=[OH+])OCF)c1,O,195.3